Computed effects of one substituent (isolated molecules, 298.15 K, machine-learned potential, ±0.5 kcal/mol)

Bond dissociation enthalpy:

substituent,molecule,product,bond dissociation enthalpy (kcal/mol)
dimethylamino,C#CCOC(=O)NCN(C)C,C#CC[O] + CN(C)CN[C]=O,99.1
amino,C#CCOC(=O)NCN,C#CC[O] + NCN[C]=O,99.4
tert-butyl,C#CCOC(=O)NCC(C)(C)C,C#CC[O] + CC(C)(C)CN[C]=O,99.5
phenyl,C#CCOC(=O)NCc1ccccc1,C#CC[O] + O=[C]NCc1ccccc1,99.5
carboxy,C#CCOC(=O)NCC(=O)O,C#CC[O] + O=[C]NCC(=O)O,99.6
methoxy,C#CCOC(=O)NCOC,C#CC[O] + COCN[C]=O,99.7
hydroxy,C#CCOC(=O)NCO,C#CC[O] + O=[C]NCO,100.7
methylsulfonyl,C#CCOC(=O)NCS(C)(=O)=O,C#CC[O] + CS(=O)(=O)CN[C]=O,101.2

substituent,molecule,product,bond dissociation enthalpy (kcal/mol)
H,CC(N)(C#N)Oc1ccccc1,C[C](C#N)Oc1ccccc1 + [NH2],78.3
chloro,N#CC(N)(CCl)Oc1ccccc1,N#C[C](CCl)Oc1ccccc1 + [NH2],79.3
fluoro,N#CC(N)(CF)Oc1ccccc1,N#C[C](CF)Oc1ccccc1 + [NH2],79.7
2-thienyl,N#CC(N)(Cc1cccs1)Oc1ccccc1,N#C[C](Cc1cccs1)Oc1ccccc1 + [NH2],80.5
acetoxy,CC(=O)OCC(N)(C#N)Oc1ccccc1,CC(=O)OC[C](C#N)Oc1ccccc1 + [NH2],81.1
amino,N#CC(N)(CN)Oc1ccccc1,N#C[C](CN)Oc1ccccc1 + [NH2],81.5

Deprotonation enthalpy:

substituent,molecule,product,deprotonation enthalpy (kcal/mol)
nitro,O=[N+]([O-])C1CCN(S)C1,O=[N+]([O-])[C-]1CCN(S)C1,348.9
formyl,O=CC1CCN(S)C1,O=C[C-]1CCN(S)C1,357.3
acetyl,CC(=O)C1CCN(S)C1,CC(=O)[C-]1CCN(S)C1,361.0
carboxy,O=C(O)C1CCN(S)C1,O=C(O)[C-]1CCN(S)C1,362.2
methylsulfonyl,CS(=O)(=O)C1CCN(S)C1,CS(=O)(=O)[C-]1CCN(S)C1,362.8
methoxycarbonyl,COC(=O)C1CCN(S)C1,COC(=O)[C-]1CCN(S)C1,365.0
cyano,N#CC1CCN(S)C1,N#C[C-]1CCN(S)C1,367.6
carbamoyl,NC(=O)C1CCN(S)C1,NC(=O)[C-]1CCN(S)C1,369.5